Computed conformers (isolated molecules, atoms numbered as in the SMILES, hydrogens last, ±0.004 eV):

CP(C)CCN

conformer,shape,ΔE (eV)
1,C1-P2-C4-C5 180°; P2-C4-C5-N6 -67°; C4-C5-N6-H17 60°,0.000
2,C1-P2-C4-C5 -179°; P2-C4-C5-N6 -65°; C4-C5-N6-H17 54°,0.006
3,C1-P2-C4-C5 -176°; P2-C4-C5-N6 -178°; C4-C5-N6-H17 58°,0.016
4,C1-P2-C4-C5 -177°; P2-C4-C5-N6 -179°; C4-C5-N6-H17 64°,0.017
5,C1-P2-C4-C5 79°; P2-C4-C5-N6 178°; C4-C5-N6-H17 -178°,0.020

O=[N+]([O-])C(F)(F)c1ncc(C#Cc2nc(Cl)cnc2S)[nH]1

conformer,shape,ΔE (eV)
1,O1-N2-C4-F5 4°; N2-C4-C7-N8 121°; N18-C19-S20-H24 0°,0.000
2,O1-N2-C4-F5 176°; N2-C4-C7-N8 -104°; N18-C19-S20-H24 0°,0.003
3,O1-N2-C4-F5 0°; N2-C4-C7-N8 90°; N18-C19-S20-H24 0°,0.006
4,O1-N2-C4-F5 -62°; N2-C4-C7-N8 91°; N18-C19-S20-H24 0°,0.009
5,O1-N2-C4-F5 61°; N2-C4-C7-N8 -126°; N18-C19-S20-H24 178°,0.025

COc1cc(-c2ccccc2)no1

conformer,shape,ΔE (eV)
1,C1-O2-C3-C4 1°; C4-C5-C6-C7 -180°,0.000
2,C1-O2-C3-C4 180°; C4-C5-C6-C7 -180°,0.012

CC(=O)c1ccc([N+](=O)[O-])cn1

conformer,shape,ΔE (eV)
1,C1-C2-C4-C5 180°; C6-C7-N8-O9 -1°,0.000
2,C1-C2-C4-C5 0°; C6-C7-N8-O9 180°,0.255